# Calculated enthalpies of isomers (gas phase, 298.15 K)

## C9H10O2S (±2 kJ/mol)

isomer                  ΔH relative to the lowest isomer listed (kJ/mol)
CCOC(=O)/C=C/c1cccs1    0.0
COC(=O)C/C=C/c1cccs1    21.2
CC(=O)C/C(O)=C/c1cccs1  21.6

## C7H14OS (±0.8 kJ/mol)

isomer                   ΔH relative to the lowest isomer listed (kJ/mol)
CC[C@@H]1CCC[C@@H](O)S1  0.0
CC[C@@H]1CCC[C@H](O)S1   5.6